Reaction energies, calculated (gas phase, 298.15 K, machine-learned potential, ±0.6 kcal/mol):

reaction: type; heat of reaction (kcal/mol); ΔG (kcal/mol)
OCCc1ccc(Cl)cc1 = OC=Cc1ccc(Cl)cc1 + hydrogen ([H][H]): reverse of the hydrogenation of the C=C bond; 23.8; 15.4
OCC(Cl)c1ccc(Cl)cc1 = OC=Cc1ccc(Cl)cc1 + hydrogen chloride (Cl): reverse of the addition of hydrogen chloride to the C=C bond; 9.6; -1.0
vinyl alcohol (C=CO) + Cc1ccc(Cl)cc1 = OC=Cc1ccc(Cl)cc1 + methane (C): reverse of the exchange of groups with methane; -5.8; -3.1
OC=Cc1ccc(Cl)c(Cl)c1 + hydrogen chloride (Cl) = OC=Cc1ccc(Cl)cc1 + chlorine (ClCl): reverse of the chlorination of the aromatic ring; 27.1; 26.5